Conformers of FC(F)ONc1cccnc1, calculated (isolated molecules, atoms numbered as in the SMILES, hydrogens last, ±0.004 eV)

conformer: shape | energy above the lowest (eV)
1: F1-C2-O4-N5 77°; C2-O4-N5-C6 136°; O4-N5-C6-C7 -30° | 0.000
2: F1-C2-O4-N5 168°; C2-O4-N5-C6 121°; O4-N5-C6-C7 -32° | 0.009
3: F1-C2-O4-N5 60°; C2-O4-N5-C6 126°; O4-N5-C6-C7 151° | 0.010
4: F1-C2-O4-N5 76°; C2-O4-N5-C6 134°; O4-N5-C6-C7 156° | 0.022
5: F1-C2-O4-N5 76°; C2-O4-N5-C6 -120°; O4-N5-C6-C7 -157° | 0.046